Computed isomers of C10H15BNO4P (gas phase, 298.15 K, ±1.1 kJ/mol)

| isomer | enthalpy above the lowest of these (kJ/mol) |
| --- | --- |
| COc1ccc(P(C)C)cc1B(O)O/C=N/O | 6 |
| COc1ccc(P(C)C)cc1B(O)O/C=N\O | 0 |